## Bonds broken and formed (calculated, gas phase, 298.15 K, bond dissociation enthalpies in kJ/mol, ±2 kJ/mol)

CC(C)(C)C1=CCCC1OC(F)(F)F + [H][H] (hydrogen) → CC(C)C (isobutane) + FC(F)(F)OC1C=CCC1: ΔH -20.0 kJ/mol
  broken: C-C in CC(C)(C)C1=CCCC1OC(F)(F)F 433.9, H-H in [H][H] (hydrogen) 435.4
  formed: C-H in CC(C)C (isobutane) 404.9, C-H in FC(F)(F)OC1C=CCC1 484.4

CC1CCC=C1c1ccco1 + Br (hydrogen bromide) → CC1CCC=C1Br + c1ccoc1 (furan): ΔH 53.9 kJ/mol
  broken: C-C in CC1CCC=C1c1ccco1 547.8, Br-H in Br (hydrogen bromide) 364.7
  formed: C-Br in CC1CCC=C1Br 356.9, C-H in c1ccoc1 (furan) 501.7